Calculated positions (Å), displacements from the relaxed shape (Å), forces (eV/Å, ±0.009) and work on the way back, half of force times distance (eV), distorted molecules. Atoms in the order of the SMILES, hydrogens last

# C/N=C(/CF)Cc1ccncc1

atom x y z dx dy dz Fx Fy Fz work
C1 0.064 2.576 1.726 0.041 -0.019 0.175 -7.976 -3.955 -5.445 0.602
N2 -0.396 2.322 0.234 0.048 -0.087 0.040 3.798 7.581 2.758 0.183
C3 -0.821 1.388 -0.352 0.080 0.091 -0.138 -3.974 -7.107 1.357 0.576
C4 -1.339 1.350 -1.800 -0.118 0.120 -0.114 4.974 -17.206 5.433 1.636
F5 -2.329 0.450 -1.941 0.015 0.007 -0.028 -2.887 0.569 0.049 0.020
C6 -1.102 0.025 0.539 -0.015 0.020 -0.017 0.430 -1.397 -5.845 -0.032
C7 0.118 -0.935 0.079 0.124 0.043 -0.109 0.587 5.136 7.433 0.258
C8 1.366 -0.943 0.835 0.153 0.044 -0.025 -4.082 -1.564 -2.075 0.321
C9 2.256 -2.040 0.425 0.058 -0.155 -0.040 -0.346 13.611 17.573 1.416
N10 2.056 -2.497 -0.542 0.002 0.253 -0.001 -5.350 -14.826 -21.012 1.870
C11 0.726 -2.812 -1.095 -0.158 -0.078 0.087 4.060 4.464 3.289 0.352
C12 -0.217 -1.924 -0.677 -0.052 -0.045 0.183 -3.199 -4.614 -6.830 0.438
H13 -0.445 3.394 1.939 -0.098 -0.157 0.026 -2.016 3.692 1.265 0.175
H14 0.975 2.671 1.753 -0.137 0.012 0.223 9.378 1.025 0.075 0.628
H15 -0.283 1.765 2.236 -0.020 -0.051 -0.023 -0.678 -2.020 1.935 -0.036
H16 -1.307 2.162 -2.065 0.104 -0.069 -0.003 -1.356 15.201 -5.849 0.586
H17 -0.585 0.693 -2.368 -0.192 -0.082 -0.136 0.211 1.864 0.623 0.139
H18 -1.268 0.095 1.555 -0.196 -0.093 -0.071 0.413 0.757 2.083 0.150
H19 -2.075 -0.467 0.151 -0.014 -0.060 -0.144 1.662 0.706 0.431 0.064
H20 1.266 -0.361 1.696 -0.131 -0.049 0.012 0.929 0.946 1.318 0.076
H21 3.081 -2.022 0.973 -0.068 -0.112 -0.009 4.392 -0.631 2.008 0.123
H22 0.782 -3.404 -1.904 0.004 0.037 0.091 -0.322 -2.104 -2.398 0.149
H23 -1.187 -1.920 -1.328 -0.097 -0.003 0.091 1.349 -0.128 1.823 -0.018

Sum of the work: 9.676 eV. Energy above the relaxed shape: 9.497 eV

# CC#C/C=C\[C@H](O)[S@@](C)=O

atom x y z dx dy dz Fx Fy Fz work
C1 1.137 2.338 3.137 0.009 0.097 0.138 3.506 -10.233 -9.614 1.144
C2 0.245 1.736 2.034 0.050 -0.086 0.073 -6.077 -0.979 -5.633 0.315
C3 -0.687 1.480 1.058 -0.114 0.010 -0.038 12.880 5.175 14.810 0.990
C4 -1.381 1.136 0.103 0.104 0.083 0.018 -10.221 -2.860 -6.186 0.706
C5 -1.126 0.340 -0.920 -0.007 -0.024 0.088 -1.950 -1.183 -4.862 0.193
C6 0.184 -0.075 -1.395 -0.090 -0.015 -0.114 1.364 1.906 7.077 0.479
O7 0.446 -0.209 -2.622 -0.032 0.068 0.018 2.219 -1.439 -5.644 0.135
S8 0.614 -1.610 -0.508 -0.099 0.044 -0.086 3.961 -0.805 2.021 0.301
C9 -0.590 -2.722 -0.906 0.092 -0.096 0.091 -3.425 12.314 -7.037 1.069
O10 1.870 -2.134 -1.220 -0.008 -0.030 0.023 -1.131 1.094 0.056 0.011
H11 0.677 2.256 3.896 0.031 0.023 -0.078 -5.486 -0.744 10.352 0.497
H12 1.327 3.168 2.790 -0.160 -0.083 -0.017 2.473 8.563 -2.681 0.530
H13 1.976 1.559 2.986 -0.012 -0.015 -0.050 -0.626 1.748 1.121 0.037
H14 -2.585 1.269 0.222 -0.059 -0.043 -0.001 2.680 0.113 -0.221 0.081
H15 -1.928 0.060 -1.714 -0.068 -0.013 0.027 0.992 0.608 1.766 0.014
H16 0.892 0.677 -0.800 -0.105 0.035 0.055 -0.582 -1.426 -1.019 0.022
H17 1.310 -0.766 -2.659 0.044 0.082 0.035 -1.571 0.843 -0.088 0.002
H18 -0.772 -2.554 -2.111 0.002 -0.053 -0.037 0.571 -0.682 2.545 0.028
H19 -1.480 -2.267 -0.547 0.104 0.042 -0.070 -1.080 -0.031 0.786 0.084
H20 -0.541 -3.598 -0.781 -0.092 0.060 -0.030 1.501 -11.984 2.450 0.465

Sum of the work: 7.105 eV. Energy above the relaxed shape: 6.870 eV

# CS(=O)(=O)/C=C(/CCl)C1CC1

atom x y z dx dy dz Fx Fy Fz work
C1 0.504 -1.625 2.079 -0.044 0.038 0.068 1.659 -4.004 -1.682 0.170
S2 0.101 -0.058 2.416 -0.005 -0.060 0.017 0.075 3.880 1.624 0.103
O3 1.298 0.771 2.281 0.002 -0.027 -0.028 -1.242 -0.956 0.102 -0.010
O4 -0.642 0.010 3.662 0.017 0.019 0.053 0.591 -0.305 -1.028 0.025
C5 -1.053 0.339 1.165 -0.037 -0.100 0.050 0.298 1.330 -2.732 0.140
C6 -0.735 0.645 -0.154 -0.037 0.031 0.024 1.413 -1.618 1.579 0.032
C7 -1.798 1.060 -1.100 0.018 0.061 -0.001 -1.059 -2.430 1.132 0.084
Cl8 -2.210 -0.365 -2.235 0.026 -0.036 -0.002 0.196 0.742 0.481 0.011
C9 0.686 0.447 -0.668 0.001 -0.062 0.030 0.327 1.591 0.706 0.039
C10 1.030 0.814 -2.073 0.001 0.022 0.063 -1.846 -0.736 -1.722 0.063
C11 1.108 -0.638 -1.666 0.005 -0.024 -0.033 0.141 0.866 0.749 0.022
H12 -0.399 -2.253 2.082 -0.054 0.027 0.045 0.377 0.192 0.312 0.001
H13 1.291 -2.003 2.774 0.039 -0.032 -0.007 -0.851 0.424 -0.161 0.023
H14 0.971 -1.753 1.050 -0.046 -0.068 0.020 -0.649 0.615 1.093 -0.005
H15 -2.054 0.563 1.477 -0.024 0.024 0.000 -0.280 -0.213 0.514 -0.001
H16 -2.723 1.201 -0.542 -0.002 -0.022 0.003 0.071 0.382 -0.354 0.005
H17 -1.516 1.838 -1.726 0.025 -0.012 -0.012 0.306 1.402 -0.985 -0.001
H18 1.467 0.849 0.037 0.033 0.060 0.010 -1.045 -1.006 -0.590 0.050
H19 1.919 1.338 -2.311 -0.031 0.015 0.007 0.709 0.350 0.161 0.008
H20 0.215 1.010 -2.820 -0.012 -0.010 0.001 0.792 -0.078 0.984 0.004
H21 2.104 -1.026 -1.501 0.029 0.021 -0.044 -0.238 -0.302 -0.060 0.005
H22 0.308 -1.284 -1.993 -0.028 0.012 -0.029 0.256 -0.125 -0.121 0.003

Sum of the work: 0.771 eV. Energy above the relaxed shape: 0.752 eV